**Reaction enthalpies from bond strengths, computed (isolated molecules, 298.15 K, bond dissociation enthalpies in kJ/mol, ±3 kJ/mol)**

O=C(Oc1ccn[nH]1)c1ccccc1 + CCl -> COC(=O)c1ccccc1 + Clc1ccn[nH]1; broken O-C in O=C(Oc1ccn[nH]1)c1ccccc1 442.8, C-Cl in CCl 349.7; formed O-C in COC(=O)c1ccccc1 366.3, C-Cl in Clc1ccn[nH]1 420.6; ΔH 792.5 - 786.9 = 5.6 kJ/mol